# Computed isomers (isolated molecules, 298.15 K)

## C6H13ClN2O3S (±2 kJ/mol)

isomer                               enthalpy above the lowest of these (kJ/mol)
NS(=O)(=O)[C@@]1(CCO)CN[C@@H](Cl)C1  0
O=S(=O)(CCl)[C@@H]1NCN[C@H]1CCO      91

## C6H13NO4 (±2 kJ/mol)

isomer              enthalpy above the lowest of these (kJ/mol)
COC(N)(CCC(=O)O)OC  0
COC(N)(COC(C)=O)OC  39
COC(CCO)(OC)C(N)=O  46
COC(CN)(OC)OC(C)=O  55

## C9H16NOP (±0.9 kJ/mol)

isomer                        enthalpy above the lowest of these (kJ/mol)
C=C[C@@H](N/C=C\C(C)=O)P(C)C  0
C=C[C@@H](N/C=C/C(C)=O)P(C)C  25

## C11H21F2NOSi (±1.1 kJ/mol)

isomer                                           enthalpy above the lowest of these (kJ/mol)
CN(C)C(F)(F)[C@@]12CCO[C@@H]1[C@H]2[Si](C)(C)C   0
CN(C)C(F)(F)[C@@]12CCO[C@@H]1[C@@H]2[Si](C)(C)C  6